# Bond dissociation enthalpies, calculated (isolated molecules, 298.15 K, ±0.02 eV)

## O=C(CCCl)N=COc1ccccc1

bond: radicals formed | bond dissociation enthalpy (eV)
C-O: [CH]=NC(=O)CCCl + [O]c1ccccc1 | 3.388
C-C: [CH2]C(=O)N=COc1ccccc1 + [CH2]Cl | 3.636
C-Cl: [CH2]CC(=O)N=COc1ccccc1 + [Cl] | 3.671
C-N: O=[C]CCCl + [N]=COc1ccccc1 | 3.728
C-C: O=[C]N=COc1ccccc1 + [CH2]CCl | 3.755
C-O: [O]C=NC(=O)CCCl + [c]1ccccc1 | 3.998
C-H: O=C([CH]CCl)N=COc1ccccc1 + [H] | 4.063
C-H: O=C(C[CH]Cl)N=COc1ccccc1 + [H] | 4.264
C-H: O=C(CCCl)N=[C]Oc1ccccc1 + [H] | 4.506
C-H: O=C(CCCl)N=COc1c[c]ccc1 + [H] | 4.901
C-H: O=C(CCCl)N=COc1cc[c]cc1 + [H] | 4.920
C-H: O=C(CCCl)N=COc1[c]cccc1 + [H] | 4.985

## CC(C)(C)C1CC(c2ccccc2)CO1

C-C: C[C](C)C + [CH]1CC(c2ccccc2)CO1 | 3.611
C-H: CC(C)(C)C1C[C](c2ccccc2)CO1 + [H] | 3.688
C-C: [CH3] + C[C](C)C1CC(c2ccccc2)CO1 | 3.807
C-H: CC(C)(C)[C]1CC(c2ccccc2)CO1 + [H] | 4.040
C-H: CC(C)(C)C1CC(c2ccccc2)[CH]O1 + [H] | 4.056
C-H: CC(C)(C)C1[CH]C(c2ccccc2)CO1 + [H] | 4.231
C-C: CC(C)(C)C1C[CH]CO1 + [c]1ccccc1 | 4.378
C-H: [CH2]C(C)(C)C1CC(c2ccccc2)CO1 + [H] | 4.407
C-H: CC(C)(C)C1CC(c2[c]cccc2)CO1 + [H] | 4.859
C-H: CC(C)(C)C1CC(c2c[c]ccc2)CO1 + [H] | 4.874
C-H: CC(C)(C)C1CC(c2cc[c]cc2)CO1 + [H] | 4.894

## C#CCC1CCC(C(=O)OC)C1=O

C-C: C#C[CH2] + COC(=O)C1CC[CH]C1=O | 3.051
C-C: C#CCC1CC[CH]C1=O + CO[C]=O | 3.627
C-H: C#CC[C]1CCC(C(=O)OC)C1=O + [H] | 3.844
C-O: C#CCC1CCC(C([O])=O)C1=O + [CH3] | 3.856
C-H: C#C[CH]C1CCC(C(=O)OC)C1=O + [H] | 3.874
C-H: C#CCC1CC[C](C(=O)OC)C1=O + [H] | 3.913
C-H: C#CCC1[CH]CC(C(=O)OC)C1=O + [H] | 4.307
C-H: C#CCC1C[CH]C(C(=O)OC)C1=O + [H] | 4.322
C-H: C#CCC1CCC(C(=O)O[CH2])C1=O + [H] | 4.326
C-O: C#CCC1CCC([C]=O)C1=O + C[O] | 4.397
C-C: [C]#C + [CH2]C1CCC(C(=O)OC)C1=O | 5.437
C-H: [C]#CCC1CCC(C(=O)OC)C1=O + [H] | 5.774

## Sc1ccc(Br)o1

S-H: [S]c1ccc(Br)o1 + [H] | 3.135
C-Br: Sc1cc[c]o1 + [Br] | 3.707
C-S: [SH] + Brc1cc[c]o1 | 4.134
C-H: Sc1[c]cc(Br)o1 + [H] | 5.215
C-H: Sc1c[c]c(Br)o1 + [H] | 5.246

## CC(=O)Nc1c[nH]c(S)c1[Si](C)(C)CS

S-H: CC(=O)Nc1c[nH]c([S])c1[Si](C)(C)CS + [H] | 2.974
C-S: [CH2][Si](C)(C)c1c(NC(C)=O)c[nH]c1S + [SH] | 3.193
C-N: C[C]=O + C[Si](C)(CS)c1c([NH])c[nH]c1S | 3.591
S-H: CC(=O)Nc1c[nH]c(S)c1[Si](C)(C)C[S] + [H] | 3.595
N-H: CC(=O)NC1=C[N]C(S)=C1[Si](C)(C)CS + [H] | 3.636
C-Si: CC(=O)Nc1c[nH]c(S)c1[Si](C)C + [CH2]S | 3.715
C-C: [CH3] + C[Si](C)(CS)c1c(N[C]=O)c[nH]c1S | 3.855
C-H: CC(=O)Nc1c[nH]c(S)c1[Si](C)(C)[CH]S + [H] | 3.902
N-H: CC(=O)[N]c1c[nH]c(S)c1[Si](C)(C)CS + [H] | 3.985
C-Si: CC(=O)Nc1c[nH]c(S)c1[Si](C)CS + [CH3] | 3.998
C-S: CC(=O)Nc1c[nH][c]c1[Si](C)(C)CS + [SH] | 4.082
C-H: [CH2]C(=O)Nc1c[nH]c(S)c1[Si](C)(C)CS + [H] | 4.231
C-H: [CH2][Si](C)(CS)c1c(NC(C)=O)c[nH]c1S + [H] | 4.340
C-N: CC([NH])=O + C[Si](C)(CS)c1[c]c[nH]c1S | 4.985
C-Si: CC(=O)Nc1[c]c(S)[nH]c1 + C[Si](C)CS | 5.018
C-H: CC(=O)Nc1[c][nH]c(S)c1[Si](C)(C)CS + [H] | 5.207

## C=Cc1ccnc(N)n1

N-H: C=Cc1ccnc([NH])n1 + [H] | 4.511
C-H: C=Cc1c[c]nc(N)n1 + [H] | 4.622
C-H: C=[C]c1ccnc(N)n1 + [H] | 4.645
C-N: C=Cc1ccn[c]n1 + [NH2] | 4.808
C-H: [CH]=Cc1ccnc(N)n1 + [H] | 4.840
C-C: [CH]=C + Nc1n[c]ccn1 | 4.859
C-H: C=Cc1[c]cnc(N)n1 + [H] | 5.009

## N#CC(N)(CN)CB(O)O

C-C: N#C[C](N)CB(O)O + [CH2]N | 2.989
C-C: N#C[C](N)CN + [CH2]B(O)O | 3.101
C-N: N#C[C](CN)CB(O)O + [NH2] | 3.272
C-N: [CH2]C(N)(C#N)CB(O)O + [NH2] | 3.850
C-H: N#CC(N)([CH]N)CB(O)O + [H] | 4.035
C-H: N#CC(N)([CH]B(O)O)CN + [H] | 4.086
N-H: N#CC([NH])(CN)CB(O)O + [H] | 4.430
N-H: N#CC(N)(C[NH])CB(O)O + [H] | 4.466
C-B: [CH2]C(N)(C#N)CN + O[B]O | 4.622
C-C: [C]#N + NC[C](N)CB(O)O | 4.767
O-H: N#CC(N)(CN)CB([O])O + [H] | 5.033
B-O: N#CC(N)(CN)C[B]O + [OH] | 6.563

## CCOc1c[nH]c(C)c1

C-O: [CH2]C + Cc1cc([O])c[nH]1 | 2.540
N-H: CCOC1=C[N]C(C)=C1 + [H] | 3.672
C-H: [CH2]c1cc(OCC)c[nH]1 + [H] | 3.751
C-C: [CH3] + [CH2]Oc1c[nH]c(C)c1 | 3.835
C-H: C[CH]Oc1c[nH]c(C)c1 + [H] | 4.161
C-H: [CH2]COc1c[nH]c(C)c1 + [H] | 4.447
C-O: CC[O] + Cc1c[c]c[nH]1 | 4.527
C-C: CCOc1c[c][nH]c1 + [CH3] | 4.806
C-H: CCOc1[c][nH]c(C)c1 + [H] | 5.012
C-H: CCOc1[c]c(C)[nH]c1 + [H] | 5.226